## Reaction enthalpies from bond strengths (calculated, gas phase, 298.15 K, bond dissociation enthalpies in kJ/mol, from a machine-learned potential, ±1.8 kJ/mol)

CC=C=CCO + hydrogen, [H][H] -> methanol, CO + C=C=CC; broken C-C in CC=C=CCO 317.4, H-H in hydrogen, [H][H] 435.4; formed C-H in methanol, CO 401.6, C-H in C=C=CC 375.6; ΔH 752.8 - 777.2 = -24.4 kJ/mol